Distorted molecules, calculated positions (nm), displacements from the relaxed shape (nm), forces (kJ/mol/nm, ±9) and work on the way back, half of force times distance (kJ/mol). Atoms in the order of the SMILES, hydrogens last

COC(=S)CN

atom x y z dx dy dz Fx Fy Fz work
C1 -0.1825 0.1049 0.0440 0.0004 0.0036 0.0046 823 -3203 -5168 17.5
O2 -0.0448 0.0576 0.0382 0.0023 0.0012 -0.0011 -953 1823 1248 0.7
C3 -0.0227 -0.0636 -0.0051 -0.0007 0.0019 0.0023 4740 2572 990 -1.9
S4 -0.1240 -0.1585 -0.0631 0.0096 0.0122 -0.0005 -4423 -4235 -2233 46.5
C5 0.1285 -0.0921 -0.0007 0.0021 0.0030 -0.0016 94 -668 -303 0.7
N6 0.2158 0.0133 -0.0505 0.0007 0.0023 -0.0072 125 -415 9831 35.8
H7 -0.1813 0.2000 0.0698 -0.0020 -0.0027 -0.0080 323 4024 1512 11.8
H8 -0.2256 0.0985 -0.0642 -0.0028 -0.0004 -0.0025 730 143 1683 3.2
H9 -0.2442 0.0434 0.0985 -0.0008 0.0062 -0.0045 -1010 -1306 1571 7.2
H10 0.1502 -0.1854 -0.0544 0.0046 0.0000 0.0019 -351 327 -7 0.8
H11 0.1500 -0.1170 0.1041 0.0016 0.0004 -0.0015 238 411 -133 -0.4
H12 0.1915 0.0968 0.0104 -0.0036 0.0005 0.0036 740 -1109 -1433 4.2
H13 0.2075 0.0339 -0.1364 0.0071 0.0037 0.0052 -1076 1636 -7557 20.4

Sum of the work: 146.5 kJ/mol. Energy above the relaxed shape: 135.9 kJ/mol

O=C[C@@H]1N[C@H]1[C@H]1CO1

atom x y z dx dy dz Fx Fy Fz work
O1 0.1759 0.2842 0.1344 0.0000 0.0000 0.0000 -3 58 27 0.0
C2 0.1782 0.1782 0.0770 0.0000 0.0000 0.0000 -13 -66 -27 0.0
C3 0.0665 0.0809 0.0788 0.0000 0.0000 0.0000 36 17 -7 0.0
N4 0.1070 -0.0589 0.0526 0.0000 0.0000 0.0000 -13 8 -6 0.0
C5 0.0298 0.0119 -0.0478 0.0000 0.0000 0.0000 19 1 -6 0.0
C6 -0.1132 -0.0245 -0.0689 0.0000 0.0000 0.0000 24 -48 72 0.0
C7 -0.1536 -0.1646 -0.0797 0.0000 0.0000 0.0000 5232 1410 3021 0.0
O8 -0.1754 -0.0903 0.0412 0.0000 0.0000 0.0000 2 84 32 0.0
H9 0.2655 0.1461 0.0173 0.0000 0.0000 0.0000 3 -3 -1 0.0
H10 -0.0127 0.0995 0.1500 0.0000 0.0000 0.0000 -15 1 13 0.0
H11 0.0435 -0.1182 0.1054 0.0000 0.0000 0.0000 0 -4 -3 0.0
H12 0.0849 0.0365 -0.1379 0.0000 0.0000 0.0000 -7 3 7 0.0
H13 -0.1748 0.0509 -0.1165 0.0000 0.0000 0.0000 -3 5 -3 0.0
H14 -0.0777 -0.2413 -0.0725 0.0000 0.0000 0.0000 80 37 37 0.0
H15 -0.2329 -0.1876 -0.1271 0.0108 0.0030 0.0064 -5343 -1504 -3156 41.2

Sum of the work: 41.2 kJ/mol. Energy above the relaxed shape: 36.3 kJ/mol